Distorted molecules: calculated positions (bohr), relaxed positions (bohr), forces (hartree/bohr, ±0.00018) and work on the way back, half of force times distance (hartree); atoms in the order of the SMILES, hydrogens last

N#C[C@@](O)(CN)OC(F)(F)F

Positions:
N1 4.232 -1.257 -3.957
C2 2.882 -0.655 -2.381
C3 0.928 0.221 -0.525
O4 2.133 1.289 1.541
C5 -0.981 1.973 -1.697
N6 -2.451 3.163 0.291
O7 -0.576 -1.969 0.211
C8 0.336 -3.604 1.911
F9 2.706 -4.124 1.482
F10 0.111 -2.751 4.309
F11 -0.971 -5.708 1.698
H12 0.812 2.478 2.237
H13 -2.049 1.018 -3.138
H14 0.061 3.457 -2.606
H15 -3.927 1.848 0.835
H16 -3.162 4.759 -0.165

Relaxed positions:
N1 4.245 -1.171 -3.938
C2 2.844 -0.627 -2.357
C3 0.919 0.179 -0.501
O4 2.093 1.285 1.520
C5 -0.976 1.986 -1.733
N6 -2.464 3.075 0.302
O7 -0.609 -1.965 0.207
C8 0.335 -3.617 1.924
F9 2.750 -4.153 1.525
F10 0.110 -2.768 4.278
F11 -0.999 -5.723 1.740
H12 0.801 2.375 2.250
H13 -2.055 0.955 -3.154
H14 0.104 3.470 -2.657
H15 -3.914 1.933 0.787
H16 -3.179 4.771 -0.189

Forces:
N1 0.0175 -0.0074 -0.0188
C2 -0.0278 0.0146 0.0243
C3 0.0153 -0.0176 0.0188
O4 -0.0257 0.0161 -0.0035
C5 -0.0003 0.0200 -0.0029
N6 -0.0117 -0.0949 0.0333
O7 -0.0105 0.0151 -0.0092
C8 -0.0041 0.0059 0.0107
F9 0.0225 -0.0044 0.0033
F10 0.0002 -0.0063 -0.0127
F11 -0.0073 -0.0051 0.0044
H12 0.0187 -0.0178 -0.0094
H13 -0.0055 -0.0080 -0.0043
H14 0.0082 0.0066 -0.0073
H15 0.0329 0.0379 -0.0100
H16 -0.0222 0.0455 -0.0167

Work:
N1 -0.0004
C2 0.0010
C3 0.0005
O4 0.0005
C5 0.0002
N6 0.0044
O7 0.0002
C8 0.0000
F9 0.0006
F10 0.0003
F11 0.0002
H12 0.0008
H13 0.0003
H14 0.0004
H15 0.0021
H16 0.0007

Sum of the work: 0.0119 hartree. Energy above the relaxed shape: 0.0120 hartree

Cc1ccc(CC(=O)/C=C/CC#N)cc1

Positions:
C1 -2.165 7.777 -0.229
C2 -1.241 5.312 0.733
C3 -2.244 3.920 2.576
C4 -1.209 1.513 3.170
C5 1.157 1.041 2.472
C6 2.035 -1.464 3.355
C7 0.771 -3.787 2.333
O8 -0.462 -5.363 3.595
C9 0.764 -4.108 -0.789
C10 -0.222 -6.033 -1.772
C11 -0.485 -6.623 -4.424
C12 1.188 -4.709 -5.851
N13 2.314 -3.299 -7.060
C14 2.296 2.163 0.778
C15 1.245 4.577 -0.054
H16 -4.403 7.598 -0.567
H17 -1.382 8.506 -1.824
H18 -2.173 9.426 0.906
H19 -4.218 4.107 2.875
H20 -2.523 0.412 4.223
H21 4.188 -1.888 2.887
H22 1.841 -1.878 5.460
H23 1.875 -2.750 -1.690
H24 -1.217 -7.449 -0.281
H25 0.440 -8.672 -4.513
H26 -2.360 -6.619 -5.186
H27 4.127 1.951 0.198
H28 2.375 5.925 -1.507

Relaxed positions:
C1 -2.328 7.739 -0.317
C2 -1.150 5.331 0.621
C3 -2.438 3.778 2.324
C4 -1.350 1.571 3.229
C5 1.070 0.851 2.459
C6 2.190 -1.596 3.402
C7 0.738 -3.815 2.326
O8 -0.467 -5.242 3.659
C9 0.840 -4.110 -0.470
C10 -0.365 -6.014 -1.596
C11 -0.393 -6.521 -4.386
C12 1.103 -4.709 -5.839
N13 2.300 -3.254 -6.944
C14 2.354 2.390 0.759
C15 1.256 4.603 -0.146
H16 -4.309 7.455 -0.801
H17 -1.350 8.438 -1.984
H18 -2.247 9.205 1.128
H19 -4.316 4.303 2.941
H20 -2.383 0.385 4.538
H21 4.159 -1.733 2.804
H22 2.104 -1.723 5.454
H23 1.910 -2.741 -1.552
H24 -1.428 -7.322 -0.429
H25 0.323 -8.416 -4.766
H26 -2.334 -6.481 -5.086
H27 4.230 1.861 0.131
H28 2.287 5.769 -1.471

Forces:
C1 -0.1012 -0.0184 0.0214
C2 0.0952 0.0452 -0.0355
C3 -0.0336 -0.0693 0.0041
C4 -0.0728 0.0815 0.0189
C5 -0.0518 -0.1591 0.1101
C6 0.0620 -0.0599 0.0406
C7 -0.0550 -0.0433 -0.0425
O8 0.0397 0.0441 -0.0258
C9 0.0427 0.0614 0.1128
C10 -0.0832 -0.0925 0.0403
C11 0.0705 -0.0235 -0.0284
C12 -0.0354 -0.0423 0.0072
N13 0.0102 0.0114 -0.0052
C14 0.0467 0.1863 -0.1291
C15 0.0102 0.0062 -0.0303
H16 0.0468 0.0020 -0.0002
H17 0.0261 0.0032 -0.0548
H18 0.0079 0.0075 0.0328
H19 -0.0156 0.0093 0.0164
H20 0.0079 -0.0187 0.0118
H21 -0.0391 0.0149 0.0082
H22 0.0047 0.0187 -0.0224
H23 0.0102 0.0221 -0.0193
H24 0.0224 0.0324 -0.0382
H25 -0.0216 0.0419 -0.0145
H26 -0.0088 -0.0014 -0.0019
H27 0.0439 -0.0210 -0.0130
H28 -0.0286 -0.0387 0.0365

Work:
C1 0.0077
C2 0.0067
C3 0.0077
C4 0.0081
C5 0.0167
C6 0.0097
C7 0.0017
O8 0.0017
C9 0.0196
C10 0.0086
C11 0.0015
C12 0.0015
N13 -0.0001
C14 0.0237
C15 0.0015
H16 0.0021
H17 0.0047
H18 0.0025
H19 0.0022
H20 0.0027
H21 0.0014
H22 0.0021
H23 -0.0011
H24 0.0025
H25 0.0085
H26 -0.0003
H27 0.0036
H28 0.0049

Sum of the work: 0.1521 hartree. Energy above the relaxed shape: 0.1538 hartree

CC#CCCC[N+](=O)[O-]

Positions:
C1 4.693 -1.517 -3.984
C2 2.378 -1.490 -2.775
C3 0.231 -1.497 -1.775
C4 -2.196 -1.439 -0.412
C5 -2.941 1.207 0.384
C6 -1.121 2.330 2.194
N7 -0.880 0.804 4.611
O8 -2.771 -0.171 5.472
O9 1.266 0.824 5.664
H10 4.512 -1.514 -6.114
H11 5.669 0.346 -3.532
H12 5.910 -2.995 -3.388
H13 -2.183 -2.791 1.217
H14 -3.703 -2.176 -1.719
H15 -4.862 1.086 1.308
H16 -3.208 2.497 -1.195
H17 0.769 2.370 1.398
H18 -1.606 4.244 2.768

Relaxed positions:
C1 4.714 -1.420 -4.004
C2 2.247 -1.451 -2.765
C3 0.207 -1.514 -1.749
C4 -2.245 -1.486 -0.472
C5 -2.988 1.162 0.423
C6 -1.068 2.323 2.192
N7 -0.826 0.852 4.605
O8 -2.735 -0.117 5.472
O9 1.263 0.764 5.577
H10 4.509 -1.592 -6.043
H11 5.705 0.337 -3.603
H12 5.882 -2.977 -3.339
H13 -2.201 -2.774 1.138
H14 -3.698 -2.195 -1.748
H15 -4.823 1.088 1.348
H16 -3.142 2.418 -1.202
H17 0.819 2.369 1.393
H18 -1.620 4.212 2.783

Forces:
C1 0.0486 0.0475 -0.0465
C2 -0.1257 -0.0053 0.0569
C3 0.0674 -0.0019 -0.0252
C4 -0.0108 -0.0214 -0.0184
C5 -0.0406 -0.0056 0.0178
C6 0.0179 0.0036 0.0066
N7 0.0356 0.0154 0.0156
O8 0.0016 -0.0034 -0.0003
O9 -0.0413 -0.0032 -0.0215
H10 0.0016 -0.0044 0.0233
H11 -0.0060 -0.0228 -0.0060
H12 0.0103 -0.0150 0.0038
H13 0.0022 0.0143 -0.0117
H14 0.0136 0.0057 0.0118
H15 0.0198 0.0012 -0.0081
H16 0.0059 -0.0024 -0.0036
H17 0.0023 -0.0006 0.0020
H18 -0.0024 -0.0018 0.0034

Work:
C1 0.0033
C2 0.0084
C3 -0.0011
C4 0.0013
C5 0.0014
C6 0.0005
N7 0.0013
O8 -0.0001
O9 0.0011
H10 0.0010
H11 0.0002
H12 -0.0002
H13 0.0006
H14 -0.0002
H15 0.0002
H16 0.0003
H17 0.0001
H18 0.0001

Sum of the work: 0.0181 hartree. Energy above the relaxed shape: 0.0182 hartree

COCC/N=C(\Cc1ccc([N+](=O)[O-])cc1)OC

Positions:
C1 0.781 8.116 2.267
O2 0.706 5.756 0.949
C3 1.846 5.234 -1.113
C4 2.050 2.600 -1.737
N5 3.462 1.221 0.042
C6 2.367 -0.424 1.823
C7 -0.375 -0.172 2.622
C8 -1.918 -1.873 0.615
C9 -4.248 -1.442 -0.097
C10 -5.537 -2.918 -1.641
C11 -4.690 -5.341 -2.446
N12 -5.897 -6.730 -4.260
O13 -4.892 -8.875 -4.672
O14 -7.961 -6.421 -4.808
C15 -1.916 -5.948 -1.618
C16 -0.778 -4.556 -0.341
O17 3.920 -1.548 3.222
C18 6.471 -1.695 2.900
H19 0.165 9.358 0.601
H20 -0.326 8.449 3.787
H21 2.560 8.810 2.552
H22 3.782 5.940 -0.744
H23 1.136 6.429 -2.577
H24 0.131 2.131 -1.914
H25 2.773 2.424 -3.661
H26 -1.215 1.546 2.137
H27 -0.671 -0.929 4.321
H28 -4.897 0.281 0.629
H29 -7.481 -2.690 -2.575
H30 -0.957 -7.500 -2.566
H31 1.335 -4.670 0.105
H32 7.451 -3.011 4.447
H33 7.227 0.427 3.297
H34 6.902 -2.371 1.229

Relaxed positions:
C1 0.833 8.182 2.136
O2 0.656 5.682 1.234
C3 2.030 5.359 -1.032
C4 1.940 2.604 -1.776
N5 3.468 1.081 -0.086
C6 2.392 -0.119 1.682
C7 -0.380 -0.267 2.316
C8 -1.824 -2.015 0.586
C9 -4.304 -1.438 -0.095
C10 -5.690 -3.039 -1.644
C11 -4.545 -5.228 -2.511
N12 -5.986 -6.929 -4.160
O13 -4.924 -8.832 -4.923
O14 -8.161 -6.341 -4.669
C15 -2.083 -5.860 -1.879
C16 -0.733 -4.240 -0.322
O17 3.757 -1.560 3.291
C18 6.414 -1.608 2.832
H19 0.097 9.527 0.750
H20 -0.288 8.299 3.851
H21 2.793 8.676 2.565
H22 3.999 5.945 -0.759
H23 1.200 6.524 -2.531
H24 -0.036 2.000 -1.879
H25 2.735 2.429 -3.670
H26 -1.181 1.623 2.241
H27 -0.538 -0.944 4.256
H28 -5.157 0.291 0.588
H29 -7.607 -2.617 -2.188
H30 -1.269 -7.584 -2.599
H31 1.190 -4.704 0.190
H32 7.191 -2.851 4.265
H33 7.206 0.281 2.990
H34 6.805 -2.326 0.946

Forces:
C1 -0.0021 0.0061 -0.1444
O2 -0.0967 -0.0208 0.1566
C3 0.1056 0.0723 -0.0452
C4 -0.0190 -0.0195 -0.0149
N5 -0.0151 -0.0840 0.0621
C6 0.0148 0.1520 -0.1054
C7 0.0062 -0.0529 -0.1207
C8 0.0883 -0.0904 0.0251
C9 0.0098 0.0615 0.0374
C10 -0.0859 -0.1140 -0.1006
C11 0.1016 0.0838 0.0651
N12 0.0820 -0.1208 0.0350
O13 0.0161 0.0214 -0.0099
O14 -0.1297 0.0558 -0.0459
C15 -0.1983 -0.1904 -0.2093
C16 0.1741 0.2719 0.2087
O17 -0.0190 -0.0672 0.0751
C18 0.0485 0.0679 0.1156
H19 -0.0025 0.0042 0.0295
H20 -0.0417 -0.0132 0.0454
H21 0.0572 0.0050 0.0151
H22 0.0117 -0.0012 -0.0179
H23 -0.0083 0.0033 -0.0287
H24 -0.0348 -0.0261 -0.0016
H25 0.0080 -0.0003 0.0030
H26 0.0017 0.0380 0.0113
H27 -0.0139 -0.0219 0.0719
H28 -0.0254 0.0245 0.0021
H29 0.0277 0.0163 0.0247
H30 -0.0114 -0.0050 0.0049
H31 -0.0343 -0.0069 -0.0067
H32 -0.0329 0.0282 -0.0303
H33 -0.0082 -0.0522 -0.0180
H34 0.0260 -0.0253 -0.0888

Work:
C1 0.0096
O2 0.0255
C3 0.0124
C4 0.0013
N5 0.0019
C6 0.0308
C7 0.0210
C8 0.0102
C9 -0.0001
C10 0.0136
C11 0.0100
N12 0.0101
O13 0.0014
O14 0.0120
C15 0.0355
C16 0.0489
O17 0.0045
C18 -0.0024
H19 0.0026
H20 0.0017
H21 0.0064
H22 0.0014
H23 -0.0008
H24 0.0046
H25 -0.0002
H26 0.0021
H27 -0.0031
H28 0.0034
H29 0.0036
H30 0.0019
H31 0.0023
H32 0.0093
H33 0.0067
H34 0.0107

Sum of the work: 0.2989 hartree. Energy above the relaxed shape: 0.2919 hartree

C#C/C=C\N(C)CC(=O)OC

Positions:
C1 1.800 1.132 -5.164
C2 1.142 -0.860 -4.311
C3 0.465 -3.244 -3.415
C4 -0.068 -3.851 -0.774
N5 0.546 -2.803 1.368
C6 -0.508 -3.418 3.909
C7 1.816 -0.199 1.264
C8 -0.669 1.834 0.904
O9 -2.665 1.151 0.634
O10 0.519 4.179 0.639
C11 -1.629 5.947 0.208
H12 2.572 2.964 -5.837
H13 0.087 -4.630 -4.676
H14 -0.406 -6.005 -0.660
H15 -0.822 -5.426 3.503
H16 -2.250 -2.646 3.860
H17 0.544 -3.033 4.968
H18 2.478 0.547 2.947
H19 2.971 0.194 0.087
H20 -2.482 5.499 -1.801
H21 -0.445 7.813 -0.150
H22 -3.180 6.194 1.547

Relaxed positions:
C1 1.878 1.217 -5.076
C2 1.260 -0.792 -4.177
C3 0.494 -3.196 -3.261
C4 0.217 -3.961 -0.835
N5 0.762 -2.761 1.393
C6 -0.565 -3.606 3.639
C7 1.565 -0.170 1.406
C8 -0.561 1.682 0.876
O9 -2.762 1.138 0.729
O10 0.353 4.028 0.637
C11 -1.516 5.898 0.056
H12 2.437 2.987 -5.839
H13 0.046 -4.590 -4.683
H14 -0.481 -5.860 -0.553
H15 -0.836 -5.640 3.540
H16 -2.408 -2.693 3.834
H17 0.575 -3.185 5.301
H18 2.348 0.280 3.259
H19 3.047 0.135 0.017
H20 -2.455 5.423 -1.707
H21 -0.493 7.663 -0.116
H22 -2.911 6.008 1.558

Forces:
C1 0.0218 0.0562 -0.0201
C2 -0.0006 -0.0131 0.0041
C3 -0.0129 0.0282 0.1103
C4 0.0158 -0.0686 -0.0996
N5 0.0630 0.0886 0.0373
C6 -0.2301 -0.1472 -0.3495
C7 -0.2371 -0.0406 0.1315
C8 0.2096 -0.0060 -0.0052
O9 -0.1273 -0.0158 -0.0075
O10 -0.0836 -0.0106 0.0169
C11 0.0434 0.0504 -0.0781
H12 -0.0140 -0.0291 0.0097
H13 -0.0118 -0.0422 -0.0349
H14 -0.0075 0.0358 0.0053
H15 0.0015 -0.0028 0.0261
H16 -0.0564 0.0330 0.0191
H17 0.2733 0.0990 0.2908
H18 0.0158 -0.0075 0.0458
H19 0.1433 0.0317 -0.1662
H20 0.0143 0.0044 0.0429
H21 -0.0343 -0.0331 0.0141
H22 0.0140 -0.0107 0.0072

Work:
C1 0.0024
C2 -0.0002
C3 0.0090
C4 0.0091
N5 0.0091
C6 0.0676
C7 0.0385
C8 0.0118
O9 0.0059
O10 0.0077
C11 0.0072
H12 0.0006
H13 -0.0005
H14 0.0032
H15 0.0008
H16 0.0034
H17 0.0451
H18 0.0071
H19 0.0103
H20 0.0020
H21 0.0035
H22 0.0029

Sum of the work: 0.2466 hartree. Energy above the relaxed shape: 0.2231 hartree